## Heats of reaction, calculated (gas phase, 298.15 K, machine-learned potential, ±0.6 kcal/mol)

reaction: type | reaction enthalpy (kcal/mol) | ΔG (kcal/mol) | log10 K
Brc1cccc(C2CC2)n1 + ClCl → ClC1CC1c1cccc(Br)n1 + Cl: chlorination of a saturated carbon | -28.1 | -27.5 | 20.2
Brc1cccc(C2CC2)n1 + ClCl → Clc1ccc(C2CC2)nc1Br + Cl: chlorination of the aromatic ring | -24.6 | -24.0 | 17.6
N#CC=CBr + Cl → N#CC=CCl + Br: exchange of bromine for chlorine | 0.9 | 0.9 | -0.7
N#CC=CBr + C → C#N + CC=CBr: exchange of groups with methane | 6.1 | 5.4 | -3.9
C#CC1NC1C(=O)O + C → C#CC1NC1C + O=CO: exchange of groups with methane | 7.8 | 5.8 | -4.3
C#CC1NC1C(=O)O + ClCl → C#CC1NC1(Cl)C(=O)O + Cl: chlorination of a saturated carbon | -24.6 | -23.9 | 17.5